Reaction enthalpies from bond strengths (calculated, isolated molecules, 298.15 K, bond dissociation enthalpies in kJ/mol, machine-learned potential, ±2 kJ/mol)

CN(CC(=O)O)C(=O)CCO + [H][H] -> CN(CC=O)C(=O)CCO + O: ΔH 22.2 kJ/mol
  broken: C-O in CN(CC(=O)O)C(=O)CCO 458.1, H-H in [H][H] 435.4
  formed: C-H in CN(CC=O)C(=O)CCO 374.9, O-H in O 496.4